Computed heats of reaction (gas phase, 298.15 K, machine-learned potential, ±0.8 kcal/mol):

reaction: type; ΔH (kcal/mol); ΔG (kcal/mol); log10 K
- Oc1ccc(Cc2ccccc2)o1 + nitric acid (O[N+](=O)[O-]) ⇌ O=[N+]([O-])c1cccc(Cc2ccc(O)o2)c1 + water (O): nitration of the aromatic ring with nitric acid; -30.4; -28.6; 21.0
- Oc1ccc(Cc2ccccc2)o1 + methane (C) ⇌ Cc1ccc(O)o1 + toluene (Cc1ccccc1): exchange of groups with methane; 2.3; -0.8; 0.6